Calculated bonds broken and formed (gas phase, 298.15 K, bond dissociation enthalpies in kcal/mol, from a machine-learned potential, ±0.5 kcal/mol):

C=CC1CC1C1CO1 + ClCl (chlorine) → ClC1CO1 (chlorooxirane) + C=CC1CC1Cl
Broken: C-C in C=CC1CC1C1CO1 105.0, Cl-Cl in ClCl (chlorine) 57.8
Formed: C-Cl in ClC1CO1 (chlorooxirane) 89.2, C-Cl in C=CC1CC1Cl 90.6
ΔH = 162.8 - 179.8 = -17.0 kcal/mol